Bond strengths, calculated (isolated molecules, 298.15 K, some bonds left out, ±0.5 kcal/mol)

**O=C(Cl)CF**

bond: radicals formed; bond dissociation enthalpy (kcal/mol)
- C-Cl: O=[C]CF + [Cl] (chlorine atom); 83.6
- C-C: O=[C]Cl + [CH2]F; 84.0
- C-H: O=C(Cl)[CH]F + [H] (hydrogen atom); 92.6
- C-F: [CH2]C(=O)Cl + [F] (fluorine atom); 103.5

**NCC1C=CC=C1**

- C-C: [CH2]N + [CH]1C=CC=C1; 64.2
- C-H: NC[C]1C=CC=C1 + [H] (hydrogen atom); 80.3
- C-N: [NH2] (amino radical) + [CH2]C1C=CC=C1; 86.6
- C-H: N[CH]C1C=CC=C1 + [H] (hydrogen atom); 92.9
- N-H: [NH]CC1C=CC=C1 + [H] (hydrogen atom); 100.0
- C-H: NCC1C=[C]C=C1 + [H] (hydrogen atom); 115.3
- C-H: NCC1[C]=CC=C1 + [H] (hydrogen atom); 115.8

**O=C(O)CC1=NNCC1**

- C-C: O=[C]O + [CH2]C1=NNCC1; 76.0
- C-H: O=C(O)[CH]C1=NNCC1 + [H] (hydrogen atom); 80.1
- C-H: O=C(O)CC1=NNC[CH]1 + [H] (hydrogen atom); 82.4
- N-H: O=C(O)CC1=N[N]CC1 + [H] (hydrogen atom); 86.7
- C-H: O=C(O)CC1=NN[CH]C1 + [H] (hydrogen atom); 90.4
- C-C: [CH2]C(=O)O + [C]1=NNCC1; 100.8
- C-O: O=[C]CC1=NNCC1 + [OH] (hydroxyl radical); 109.4
- O-H: [O]C(=O)CC1=NNCC1 + [H] (hydrogen atom); 110.0

**COC1CCCC(N)C1**

- C-O: [CH3] (methyl radical) + NC1CCCC([O])C1; 83.2
- C-O: C[O] (methoxy radical) + NC1C[CH]CCC1; 86.2
- C-N: COC1C[CH]CCC1 + [NH2] (amino radical); 86.3
- C-H: COC1CCC[C](N)C1 + [H] (hydrogen atom); 90.9
- C-H: CO[C]1CCCC(N)C1 + [H] (hydrogen atom); 94.9
- C-H: [CH2]OC1CCCC(N)C1 + [H] (hydrogen atom); 95.1
- C-H: COC1C[CH]CC(N)C1 + [H] (hydrogen atom); 98.9
- C-H: COC1[CH]CCC(N)C1 + [H] (hydrogen atom); 99.5
- C-H: COC1CC[CH]C(N)C1 + [H] (hydrogen atom); 99.6
- C-H: COC1[CH]C(N)CCC1 + [H] (hydrogen atom); 99.9
- N-H: COC1CCCC([NH])C1 + [H] (hydrogen atom); 100.2

**C=COOC**

- O-O: C=C[O] + C[O] (methoxy radical); 16.4
- C-O: C=CO[O] + [CH3] (methyl radical); 68.8
- C-O: [CH]=C (vinyl radical) + CO[O]; 81.9
- C-H: [CH]=COOC + [H] (hydrogen atom); 114.3

**O=C(O)c1ccc(S)o1**

- S-H: O=C(O)c1ccc([S])o1 + [H] (hydrogen atom); 74.1
- C-S: O=C(O)c1cc[c]o1 + [SH] (sulfanyl radical); 94.4
- O-H: [O]C(=O)c1ccc(S)o1 + [H] (hydrogen atom); 110.7
- C-C: O=[C]O + Sc1cc[c]o1; 112.0
- C-H: O=C(O)c1c[c]c(S)o1 + [H] (hydrogen atom); 120.8
- C-H: O=C(O)c1[c]cc(S)o1 + [H] (hydrogen atom); 121.0

**C=CCSC=CCN**

- C-S: [CH2]C=C (allyl radical) + NCC=C[S]; 52.9
- C-N: [CH2]C=CSCC=C + [NH2] (amino radical); 67.8
- C-H: C=CCSC=C[CH]N + [H] (hydrogen atom); 76.6
- C-H: C=C[CH]SC=CCN + [H] (hydrogen atom); 82.5
- C-S: C=CC[S] + [CH]=CCN; 87.0
- C-C: [CH]=CSCC=C + [CH2]N; 93.7
- C-C: [CH]=C (vinyl radical) + [CH2]SC=CCN; 93.9
- N-H: C=CCSC=CC[NH] + [H] (hydrogen atom); 100.0
- C-H: C=CCS[C]=CCN + [H] (hydrogen atom); 103.2
- C-H: C=[C]CSC=CCN + [H] (hydrogen atom); 107.8
- C-H: C=CCSC=[C]CN + [H] (hydrogen atom); 108.3
- C-H: [CH]=CCSC=CCN + [H] (hydrogen atom); 111.7

**C#CCNC(F)C(=O)O**

- C-N: C#C[CH2] + [NH]C(F)C(=O)O; 75.1
- C-H: C#C[CH]NC(F)C(=O)O + [H] (hydrogen atom); 82.7
- C-N: C#CC[NH] + O=C(O)[CH]F; 84.5
- C-C: C#CCN[CH]F + O=[C]O; 88.6
- C-H: C#CCN[C](F)C(=O)O + [H] (hydrogen atom); 88.6
- C-F: C#CCN[CH]C(=O)O + [F] (fluorine atom); 96.3
- N-H: C#CC[N]C(F)C(=O)O + [H] (hydrogen atom); 101.7
- C-O: C#CCNC(F)[C]=O + [OH] (hydroxyl radical); 109.6
- C-C: [C]#C + [CH2]NC(F)C(=O)O; 117.0
- C-H: [C]#CCNC(F)C(=O)O + [H] (hydrogen atom); 133.6